Conformers, computed (gas phase, atoms numbered as in the SMILES, hydrogens last, from a machine-learned potential, ±0.1 kcal/mol)

C#C[C@H](C=O)/C=C\OC(F)(F)F

| conformer | shape | ΔE (kcal/mol) |
| --- | --- | --- |
| 1 | C2-C3-C4-O5 -129°; C2-C3-C6-C7 -116°; C6-C7-O8-C9 178°; C7-O8-C9-F10 60° | 0.00 |
| 2 | C2-C3-C4-O5 -130°; C2-C3-C6-C7 -116°; C6-C7-O8-C9 171°; C7-O8-C9-F10 -180° | 0.01 |
| 3 | C2-C3-C4-O5 159°; C2-C3-C6-C7 73°; C6-C7-O8-C9 -175°; C7-O8-C9-F10 -179° | 2.17 |
| 4 | C2-C3-C4-O5 167°; C2-C3-C6-C7 -11°; C6-C7-O8-C9 170°; C7-O8-C9-F10 -179° | 3.07 |

C#C[C@H](C=O)/C=C/c1ccccc1

| conformer | shape | ΔE (kcal/mol) |
| --- | --- | --- |
| 1 | C2-C3-C4-O5 141°; C2-C3-C6-C7 8°; C6-C7-C8-C9 -175° | 0.00 |
| 2 | C2-C3-C4-O5 -144°; C2-C3-C6-C7 -6°; C6-C7-C8-C9 -20° | 0.71 |
| 3 | C2-C3-C4-O5 128°; C2-C3-C6-C7 -135°; C6-C7-C8-C9 -171° | 1.19 |
| 4 | C2-C3-C4-O5 -128°; C2-C3-C6-C7 -117°; C6-C7-C8-C9 -163° | 1.42 |
| 5 | C2-C3-C4-O5 -129°; C2-C3-C6-C7 -117°; C6-C7-C8-C9 -10° | 1.49 |

C#C[C@H](C=O)/C=C/c1ccco1

| conformer | shape | ΔE (kcal/mol) |
| --- | --- | --- |
| 1 | C2-C3-C4-O5 137°; C2-C3-C6-C7 7°; C6-C7-C8-C9 179° | 0.00 |
| 2 | C2-C3-C4-O5 -140°; C2-C3-C6-C7 -4°; C6-C7-C8-C9 -178° | 0.94 |
| 3 | C2-C3-C4-O5 127°; C2-C3-C6-C7 -133°; C6-C7-C8-C9 -178° | 1.27 |
| 4 | C2-C3-C4-O5 139°; C2-C3-C6-C7 8°; C6-C7-C8-C9 -2° | 1.43 |
| 5 | C2-C3-C4-O5 -5°; C2-C3-C6-C7 -132°; C6-C7-C8-C9 -178° | 2.09 |

C#C[C@H](C=O)/C=C\c1ccco1

| conformer | shape | ΔE (kcal/mol) |
| --- | --- | --- |
| 1 | C2-C3-C4-O5 127°; C2-C3-C6-C7 -149°; C6-C7-C8-C9 -23° | 0.00 |
| 2 | C2-C3-C4-O5 -133°; C2-C3-C6-C7 -87°; C6-C7-C8-C9 22° | 0.76 |
| 3 | C2-C3-C4-O5 -131°; C2-C3-C6-C7 -103°; C6-C7-C8-C9 -178° | 0.87 |
| 4 | C2-C3-C4-O5 -132°; C2-C3-C6-C7 -124°; C6-C7-C8-C9 177° | 0.97 |

C#C/C=C/[C@H](C=O)B(O)O

| conformer | shape | ΔE (kcal/mol) |
| --- | --- | --- |
| 1 | C3-C4-C5-C6 26°; C4-C5-C6-O7 -124°; C4-C5-B8-O9 -57°; C5-B8-O9-H16 179°; C5-B8-O10-H17 2°; hydrogen bond O10-H···O7 1.90 Å | 0.00 |
| 2 | C3-C4-C5-C6 -137°; C4-C5-C6-O7 133°; C4-C5-B8-O9 -33°; C5-B8-O9-H16 4°; C5-B8-O10-H17 178° | 2.90 |
| 3 | C3-C4-C5-C6 32°; C4-C5-C6-O7 -99°; C4-C5-B8-O9 -156°; C5-B8-O9-H16 -177°; C5-B8-O10-H17 1° | 3.40 |
| 4 | C3-C4-C5-C6 -127°; C4-C5-C6-O7 -14°; C4-C5-B8-O9 -166°; C5-B8-O9-H16 -178°; C5-B8-O10-H17 179° | 5.87 |

C#C/C=C\[C@H](C=O)B(O)O

| conformer | shape | ΔE (kcal/mol) |
| --- | --- | --- |
| 1 | C3-C4-C5-C6 56°; C4-C5-C6-O7 -169°; C4-C5-B8-O9 -27°; C5-B8-O9-H16 -178°; C5-B8-O10-H17 -4°; hydrogen bond O10-H···O7 1.91 Å | 0.00 |
| 2 | C3-C4-C5-C6 62°; C4-C5-C6-O7 179°; C4-C5-B8-O9 -17°; C5-B8-O9-H16 9°; C5-B8-O10-H17 -6°; hydrogen bond O10-H···O7 1.98 Å | 1.56 |
| 3 | C3-C4-C5-C6 -154°; C4-C5-C6-O7 -53°; C4-C5-B8-O9 92°; C5-B8-O9-H16 0°; C5-B8-O10-H17 4°; hydrogen bond O9-H···O7 2.12 Å | 1.89 |
| 4 | C3-C4-C5-C6 -133°; C4-C5-C6-O7 144°; C4-C5-B8-O9 -113°; C5-B8-O9-H16 179°; C5-B8-O10-H17 -180° | 7.01 |